Computed bond strengths (gas phase, 298.15 K, from a machine-learned potential, ±0.02 eV)

C=CCC=CNC(C)=O

bond	radicals formed	bond dissociation enthalpy (eV)
C-H	C=CCC=[C]NC(C)=O + hydrogen atom ([H])	4.808
C-H	[CH]=CCC=CNC(C)=O + hydrogen atom ([H])	4.804
C-N	[CH]=CCC=C + CC([NH])=O	4.796
C-H	C=CC[C]=CNC(C)=O + hydrogen atom ([H])	4.793
C-H	C=[C]CC=CNC(C)=O + hydrogen atom ([H])	4.667
C-H	[CH2]C(=O)NC=CCC=C + hydrogen atom ([H])	4.245
N-H	C=CCC=C[N]C(C)=O + hydrogen atom ([H])	4.065
C-C	C=CCC=CN[C]=O + methyl radical ([CH3])	3.871
C-C	allyl radical ([CH2]C=C) + [CH]=CNC(C)=O	3.801
C-C	vinyl radical ([CH]=C) + [CH2]C=CNC(C)=O	3.632
C-N	C=CCC=C[NH] + acetyl radical (C[C]=O)	3.541
C-H	C=C[CH]C=CNC(C)=O + hydrogen atom ([H])	3.314

C=CCC=COC(C)=O

bond	radicals formed	bond dissociation enthalpy (eV)
C-H	C=CCC=[C]OC(C)=O + hydrogen atom ([H])	4.905
C-H	[CH]=CCC=COC(C)=O + hydrogen atom ([H])	4.831
C-H	C=CC[C]=COC(C)=O + hydrogen atom ([H])	4.828
C-H	C=[C]CC=COC(C)=O + hydrogen atom ([H])	4.683
C-O	[CH]=CCC=C + CC([O])=O	4.354
C-H	[CH2]C(=O)OC=CCC=C + hydrogen atom ([H])	4.261
C-C	C=CCC=CO[C]=O + methyl radical ([CH3])	4.097
C-C	allyl radical ([CH2]C=C) + [CH]=COC(C)=O	3.846
C-C	vinyl radical ([CH]=C) + [CH2]C=COC(C)=O	3.667
C-H	C=C[CH]C=COC(C)=O + hydrogen atom ([H])	3.325
C-O	C=CCC=C[O] + acetyl radical (C[C]=O)	3.187

C=CCC=COP(=O)(OC)OC

bond	radicals formed	bond dissociation enthalpy (eV)
O-P	C=CCC=CO[P](=O)OC + methoxy radical (C[O])	4.881
C-H	C=CCC=[C]OP(=O)(OC)OC + hydrogen atom ([H])	4.877
C-H	C=CC[C]=COP(=O)(OC)OC + hydrogen atom ([H])	4.854
C-H	[CH]=CCC=COP(=O)(OC)OC + hydrogen atom ([H])	4.829
C-H	C=[C]CC=COP(=O)(OC)OC + hydrogen atom ([H])	4.684
C-O	[CH]=CCC=C + COP([O])(=O)OC	4.496
C-H	[CH2]OP(=O)(OC)OC=CCC=C + hydrogen atom ([H])	4.341
C-O	C=CCC=COP([O])(=O)OC + methyl radical ([CH3])	3.935
C-C	allyl radical ([CH2]C=C) + [CH]=COP(=O)(OC)OC	3.866
O-P	C=CCC=C[O] + CO[P](=O)OC	3.760
C-C	vinyl radical ([CH]=C) + [CH2]C=COP(=O)(OC)OC	3.680
C-H	C=C[CH]C=COP(=O)(OC)OC + hydrogen atom ([H])	3.246

C=CCC=CSC

bond	radicals formed	bond dissociation enthalpy (eV)
C-H	[CH]=CCC=CSC + hydrogen atom ([H])	4.834
C-H	C=CC[C]=CSC + hydrogen atom ([H])	4.691
C-H	C=[C]CC=CSC + hydrogen atom ([H])	4.671
C-H	C=CCC=[C]SC + hydrogen atom ([H])	4.475
C-H	[CH2]SC=CCC=C + hydrogen atom ([H])	4.070
C-C	allyl radical ([CH2]C=C) + [CH]=CSC	3.755
C-S	[CH]=CCC=C + C[S]	3.697
C-C	vinyl radical ([CH]=C) + [CH2]C=CSC	3.579
C-H	C=C[CH]C=CSC + hydrogen atom ([H])	3.193
C-S	C=CCC=C[S] + methyl radical ([CH3])	2.882

C=CCC=Cc1ccc(F)cc1

bond	radicals formed	bond dissociation enthalpy (eV)
C-F	C=CCC=Cc1cc[c]cc1 + fluorine atom ([F])	5.494
C-C	[CH]=CCC=C + Fc1cc[c]cc1	5.092
C-H	C=CCC=Cc1c[c]c(F)cc1 + hydrogen atom ([H])	4.986
C-H	C=CCC=Cc1[c]cc(F)cc1 + hydrogen atom ([H])	4.872
C-H	[CH]=CCC=Cc1ccc(F)cc1 + hydrogen atom ([H])	4.839
C-H	C=CC[C]=Cc1ccc(F)cc1 + hydrogen atom ([H])	4.693
C-H	C=[C]CC=Cc1ccc(F)cc1 + hydrogen atom ([H])	4.686
C-H	C=CCC=[C]c1ccc(F)cc1 + hydrogen atom ([H])	4.529
C-C	allyl radical ([CH2]C=C) + [CH]=Cc1ccc(F)cc1	3.740
C-C	vinyl radical ([CH]=C) + [CH2]C=Cc1ccc(F)cc1	3.529
C-H	C=C[CH]C=Cc1ccc(F)cc1 + hydrogen atom ([H])	3.137

C=CCC=O

bond	radicals formed	bond dissociation enthalpy (eV)
C-H	[CH]=CCC=O + hydrogen atom ([H])	4.812
C-H	C=[C]CC=O + hydrogen atom ([H])	4.699
C-C	vinyl radical ([CH]=C) + [CH2]C=O	4.023
C-H	C=CC[C]=O + hydrogen atom ([H])	3.853
C-H	C=C[CH]C=O + hydrogen atom ([H])	3.458
C-C	allyl radical ([CH2]C=C) + formyl radical ([CH]=O)	2.955

C=CCCC(C)=O

bond	radicals formed	bond dissociation enthalpy (eV)
C-H	[CH]=CCCC(C)=O + hydrogen atom ([H])	4.805
C-H	C=[C]CCC(C)=O + hydrogen atom ([H])	4.680
C-C	vinyl radical ([CH]=C) + [CH2]CC(C)=O	4.353
C-H	[CH2]C(=O)CCC=C + hydrogen atom ([H])	4.183
C-H	C=CC[CH]C(C)=O + hydrogen atom ([H])	4.001
C-H	C=C[CH]CC(C)=O + hydrogen atom ([H])	3.722
C-C	C=CCC[C]=O + methyl radical ([CH3])	3.665
C-C	[CH2]CC=C + acetyl radical (C[C]=O)	3.644
C-C	allyl radical ([CH2]C=C) + [CH2]C(C)=O	3.017

C=CCCC=CC#CC

bond	radicals formed	bond dissociation enthalpy (eV)
C-C	[CH]=CCCC=C + [C]#CC	5.999
C-C	[C]#CC=CCCC=C + methyl radical ([CH3])	5.307
C-H	[CH]=CCCC=CC#CC + hydrogen atom ([H])	4.834
C-H	C=CCC[C]=CC#CC + hydrogen atom ([H])	4.766
C-H	C=[C]CCC=CC#CC + hydrogen atom ([H])	4.661
C-C	[CH2]CC=C + [CH]=CC#CC	4.495
C-H	C=CCCC=[C]C#CC + hydrogen atom ([H])	4.407
C-C	vinyl radical ([CH]=C) + [CH2]CC=CC#CC	4.359
C-H	[CH2]C#CC=CCCC=C + hydrogen atom ([H])	3.792
C-H	C=C[CH]CC=CC#CC + hydrogen atom ([H])	3.729
C-H	C=CC[CH]C=CC#CC + hydrogen atom ([H])	3.548
C-C	allyl radical ([CH2]C=C) + [CH2]C=CC#CC	2.441